Conformers, computed (gas phase, atoms numbered as in the SMILES, hydrogens last, from a machine-learned potential, ±0.4 kJ/mol)

CN(C)c1cccc(OC(F)(F)F)c1

conformer  shape                                                      relative energy (kJ/mol)
1          C1-N2-C4-C5 164°; C7-C8-O9-C10 92°; C8-O9-C10-F11 -180°    0.0
2          C1-N2-C4-C5 -166°; C7-C8-O9-C10 -1°; C8-O9-C10-F11 62°     1.6
3          C1-N2-C4-C5 -166°; C7-C8-O9-C10 171°; C8-O9-C10-F11 65°    2.2
4          C1-N2-C4-C5 -165°; C7-C8-O9-C10 150°; C8-O9-C10-F11 -168°  2.5

C[C@@H](CN)c1ccc(Cl)cc1

conformer  shape                                                   relative energy (kJ/mol)
1          C1-C2-C3-N4 -174°; C2-C3-N4-H18 177°; C1-C2-C5-C6 123°  0.0
2          C1-C2-C3-N4 65°; C2-C3-N4-H18 -62°; C1-C2-C5-C6 151°    3.9
3          C1-C2-C3-N4 -61°; C2-C3-N4-H18 -168°; C1-C2-C5-C6 123°  4.4
4          C1-C2-C3-N4 -174°; C2-C3-N4-H18 69°; C1-C2-C5-C6 118°   7.1
5          C1-C2-C3-N4 53°; C2-C3-N4-H18 166°; C1-C2-C5-C6 -65°    7.3